## Bond dissociation enthalpies, calculated (gas phase, 298.15 K, some bonds left out, ±0.5 kcal/mol)

### CSCc1ccccc1

| bond | radicals formed | bond dissociation enthalpy (kcal/mol) |
| --- | --- | --- |
| C-S | methyl radical, [CH3] + [S]Cc1ccccc1 | 75.0 |
| C-S | C[S] + benzyl radical, [CH2]c1ccccc1 | 61.5 |
| C-C | [CH2]SC + phenyl radical, [c]1ccccc1 | 95.7 |
| C-H | [CH2]SCc1ccccc1 + hydrogen atom, [H] | 94.2 |
| C-H | CS[CH]c1ccccc1 + hydrogen atom, [H] | 83.8 |
| C-H | CSCc1[c]cccc1 + hydrogen atom, [H] | 113.2 |
| C-H | CSCc1c[c]ccc1 + hydrogen atom, [H] | 112.6 |
| C-H | CSCc1cc[c]cc1 + hydrogen atom, [H] | 112.9 |

### C[Si](C)(C)C([SiH3])c1ccccc1

| bond | radicals formed | bond dissociation enthalpy (kcal/mol) |
| --- | --- | --- |
| C-Si | methyl radical, [CH3] + C[Si](C)C([SiH3])c1ccccc1 | 92.6 |
| C-Si | C[Si](C)C + [SiH3][CH]c1ccccc1 | 80.6 |
| C-Si | C[Si](C)(C)[CH]c1ccccc1 + [SiH3] | 76.3 |
| C-H | [CH2][Si](C)(C)C([SiH3])c1ccccc1 + hydrogen atom, [H] | 101.1 |
| C-H | C[Si](C)(C)[C]([SiH3])c1ccccc1 + hydrogen atom, [H] | 91.6 |
| Si-H | C[Si](C)(C)C([SiH2])c1ccccc1 + hydrogen atom, [H] | 92.4 |
| C-H | C[Si](C)(C)C([SiH3])c1[c]cccc1 + hydrogen atom, [H] | 112.5 |
| C-H | C[Si](C)(C)C([SiH3])c1c[c]ccc1 + hydrogen atom, [H] | 112.3 |
| C-H | C[Si](C)(C)C([SiH3])c1cc[c]cc1 + hydrogen atom, [H] | 113.1 |

### C[Si](C)(C)C(c1ccccc1)S(C)(=O)=O

| bond | radicals formed | bond dissociation enthalpy (kcal/mol) |
| --- | --- | --- |
| C-Si | methyl radical, [CH3] + C[Si](C)C(c1ccccc1)S(C)(=O)=O | 93.2 |
| C-Si | C[Si](C)C + CS(=O)(=O)[CH]c1ccccc1 | 85.6 |
| C-C | C[Si](C)(C)[CH]S(C)(=O)=O + phenyl radical, [c]1ccccc1 | 102.9 |
| C-S | C[Si](C)(C)[CH]c1ccccc1 + C[S](=O)=O | 63.5 |
| C-S | C[Si](C)(C)C(c1ccccc1)[S](=O)=O + methyl radical, [CH3] | 71.7 |
| C-H | [CH2][Si](C)(C)C(c1ccccc1)S(C)(=O)=O + hydrogen atom, [H] | 101.5 |
| C-H | C[Si](C)(C)[C](c1ccccc1)S(C)(=O)=O + hydrogen atom, [H] | 93.5 |
| C-H | C[Si](C)(C)C(c1[c]cccc1)S(C)(=O)=O + hydrogen atom, [H] | 112.7 |
| C-H | C[Si](C)(C)C(c1c[c]ccc1)S(C)(=O)=O + hydrogen atom, [H] | 112.7 |
| C-H | C[Si](C)(C)C(c1cc[c]cc1)S(C)(=O)=O + hydrogen atom, [H] | 113.1 |
| C-H | [CH2]S(=O)(=O)C(c1ccccc1)[Si](C)(C)C + hydrogen atom, [H] | 104.5 |

### C[Si](C)(C)Cc1ccccc1

| bond | radicals formed | bond dissociation enthalpy (kcal/mol) |
| --- | --- | --- |
| C-Si | methyl radical, [CH3] + C[Si](C)Cc1ccccc1 | 92.6 |
| C-Si | C[Si](C)C + benzyl radical, [CH2]c1ccccc1 | 80.5 |
| C-C | [CH2][Si](C)(C)C + phenyl radical, [c]1ccccc1 | 102.4 |
| C-H | [CH2][Si](C)(C)Cc1ccccc1 + hydrogen atom, [H] | 101.4 |
| C-H | C[Si](C)(C)[CH]c1ccccc1 + hydrogen atom, [H] | 89.5 |
| C-H | C[Si](C)(C)Cc1[c]cccc1 + hydrogen atom, [H] | 112.5 |
| C-H | C[Si](C)(C)Cc1c[c]ccc1 + hydrogen atom, [H] | 112.4 |
| C-H | C[Si](C)(C)Cc1cc[c]cc1 + hydrogen atom, [H] | 113.0 |

### Cc1ccc(C(C(N)=O)c2ccccc2)cc1

| bond | radicals formed | bond dissociation enthalpy (kcal/mol) |
| --- | --- | --- |
| C-C | methyl radical, [CH3] + NC(=O)C(c1cc[c]cc1)c1ccccc1 | 103.6 |
| C-C | Cc1cc[c]cc1 + NC(=O)[CH]c1ccccc1 | 89.6 |
| C-C | Cc1ccc([CH]c2ccccc2)cc1 + N[C]=O | 68.5 |
| C-N | Cc1ccc(C([C]=O)c2ccccc2)cc1 + amino radical, [NH2] | 99.3 |
| C-C | Cc1ccc([CH]C(N)=O)cc1 + phenyl radical, [c]1ccccc1 | 86.2 |
| C-H | [CH2]c1ccc(C(C(N)=O)c2ccccc2)cc1 + hydrogen atom, [H] | 89.4 |
| C-H | Cc1[c]cc(C(C(N)=O)c2ccccc2)cc1 + hydrogen atom, [H] | 112.5 |
| C-H | Cc1c[c]c(C(C(N)=O)c2ccccc2)cc1 + hydrogen atom, [H] | 112.7 |
| C-H | Cc1ccc([C](C(N)=O)c2ccccc2)cc1 + hydrogen atom, [H] | 81.8 |
| N-H | Cc1ccc(C(C([NH])=O)c2ccccc2)cc1 + hydrogen atom, [H] | 112.9 |
| C-H | Cc1ccc(C(C(N)=O)c2[c]cccc2)cc1 + hydrogen atom, [H] | 112.9 |
| C-H | Cc1ccc(C(C(N)=O)c2c[c]ccc2)cc1 + hydrogen atom, [H] | 112.6 |
| C-H | Cc1ccc(C(C(N)=O)c2cc[c]cc2)cc1 + hydrogen atom, [H] | 112.9 |

### ClC(c1ccccc1)C1CC1

| bond | radicals formed | bond dissociation enthalpy (kcal/mol) |
| --- | --- | --- |
| C-Cl | chlorine atom, [Cl] + [CH](c1ccccc1)C1CC1 | 71.0 |
| C-C | Cl[CH]C1CC1 + phenyl radical, [c]1ccccc1 | 98.0 |
| C-C | Cl[CH]c1ccccc1 + [CH]1CC1 | 86.1 |
| C-H | Cl[C](c1ccccc1)C1CC1 + hydrogen atom, [H] | 85.9 |
| C-H | ClC(c1[c]cccc1)C1CC1 + hydrogen atom, [H] | 113.2 |
| C-H | ClC(c1c[c]ccc1)C1CC1 + hydrogen atom, [H] | 112.7 |
| C-H | ClC(c1cc[c]cc1)C1CC1 + hydrogen atom, [H] | 113.0 |
| C-H | ClC([C]1CC1)c1ccccc1 + hydrogen atom, [H] | 106.0 |
| C-H | ClC(c1ccccc1)C1[CH]C1 + hydrogen atom, [H] | 109.1 |